Enthalpies of homolysis of O=C([SiH3])C(=O)S (calculated, isolated molecules, 298.15 K, machine-learned potential, ±1.8 kJ/mol):

bond: radicals formed, enthalpy of homolysis (kJ/mol)
- S-H: O=C([SiH3])C(=O)[S] + [H], 379
- Si-H: O=C([SiH2])C(=O)S + [H], 372
- C-Si: O=[C]C(=O)S + [SiH3], 317
- C-S: O=[C]C(=O)[SiH3] + [SH], 299
- C-C: O=[C][SiH3] + O=[C]S, 268